## Proton affinities (computed, gas phase, 298.15 K, machine-learned potential, ±2 kJ/mol)

### NCC=CC(=O)CCl

ion formed	atom	proton affinity (kJ/mol)
[NH3+]CC=CC(=O)CCl	N	933
NCC=CC(=[OH+])CCl	O	863

### NCOC(=O)NCC1CC1

ion formed	atom	proton affinity (kJ/mol)
[NH3+]COC(=O)NCC1CC1	N	922
NCOC(=[OH+])NCC1CC1	O	916

### C=CCC(O)CS(C)(=O)=O

ion formed	atom	proton affinity (kJ/mol)
C=CCC([OH2+])CS(C)(=O)=O	O	851
C=CCC(O)CS(C)(=O)=[OH+]	O	848

### Nc1cccc(N)c1

ion formed	atom	proton affinity (kJ/mol)
Nc1cccc([NH3+])c1	N	896

### C=CC(SC#N)c1ccc(N)cc1

ion formed	atom	proton affinity (kJ/mol)
C=CC(SC#N)c1ccc([NH3+])cc1	N	869

### NCc1cc(C=O)[nH]n1

ion formed	atom	proton affinity (kJ/mol)
[NH3+]Cc1cc(C=O)[nH]n1	N	922
NCc1cc(C=O)[nH][nH+]1	N	909
NCc1cc(C=[OH+])[nH]n1	O	830

### CSC1COC(C(=O)O)C1

ion formed	atom	proton affinity (kJ/mol)
C[SH+]C1COC(C(=O)O)C1	S	869
CSC1COC(C(O)=[OH+])C1	O	857
CSC1C[OH+]C(C(=O)O)C1	O	834
CSC1COC(C(=O)[OH2+])C1	O	776

### CC(C)(C)CC(O)C(=O)O

ion formed	atom	proton affinity (kJ/mol)
CC(C)(C)CC(O)C(O)=[OH+]	O	831
CC(C)(C)CC([OH2+])C(=O)O	O	806
CC(C)(C)CC(O)C(=O)[OH2+]	O	748